# Computed bond dissociation enthalpies (isolated molecules, 298.15 K, ±0.03 eV)

## CC(=O)Oc1ccc2c(C3CC3)c[nH]c2c1

| bond | radicals formed | bond dissociation enthalpy (eV) |
| --- | --- | --- |
| C-C | CC(=O)Oc1ccc2[c]c[nH]c2c1 + [CH]1CC1 | 5.183 |
| C-H | CC(=O)Oc1ccc2c(C3CC3)[c][nH]c2c1 + hydrogen atom, [H] | 5.174 |
| C-H | CC(=O)Oc1[c]cc2c(C3CC3)c[nH]c2c1 + hydrogen atom, [H] | 4.978 |
| C-H | CC(=O)Oc1[c]c2[nH]cc(C3CC3)c2cc1 + hydrogen atom, [H] | 4.935 |
| C-H | CC(=O)Oc1c[c]c2c(C3CC3)c[nH]c2c1 + hydrogen atom, [H] | 4.898 |
| C-H | CC(=O)Oc1ccc2c(C3[CH]C3)c[nH]c2c1 + hydrogen atom, [H] | 4.714 |
| C-O | CC([O])=O + [c]1ccc2c(C3CC3)c[nH]c2c1 | 4.333 |
| C-H | [CH2]C(=O)Oc1ccc2c(C3CC3)c[nH]c2c1 + hydrogen atom, [H] | 4.268 |
| C-H | CC(=O)Oc1ccc2c([C]3CC3)c[nH]c2c1 + hydrogen atom, [H] | 4.218 |
| C-C | methyl radical, [CH3] + O=[C]Oc1ccc2c(C3CC3)c[nH]c2c1 | 4.010 |
| N-H | CC(=O)Oc1ccc2c(c1)[N]C=C2C1CC1 + hydrogen atom, [H] | 3.808 |
| C-O | acetyl radical, C[C]=O + [O]c1ccc2c(C3CC3)c[nH]c2c1 | 3.096 |

## CC(=O)Oc1ccc2c(CN)c[nH]c2c1

| bond | radicals formed | bond dissociation enthalpy (eV) |
| --- | --- | --- |
| C-H | CC(=O)Oc1ccc2c(CN)[c][nH]c2c1 + hydrogen atom, [H] | 5.167 |
| C-H | CC(=O)Oc1[c]cc2c(CN)c[nH]c2c1 + hydrogen atom, [H] | 4.977 |
| C-H | CC(=O)Oc1[c]c2[nH]cc(CN)c2cc1 + hydrogen atom, [H] | 4.934 |
| C-H | CC(=O)Oc1c[c]c2c(CN)c[nH]c2c1 + hydrogen atom, [H] | 4.898 |
| C-C | CC(=O)Oc1ccc2[c]c[nH]c2c1 + [CH2]N | 4.454 |
| N-H | CC(=O)Oc1ccc2c(C[NH])c[nH]c2c1 + hydrogen atom, [H] | 4.351 |
| C-O | CC([O])=O + NCc1c[nH]c2c[c]ccc12 | 4.334 |
| C-H | [CH2]C(=O)Oc1ccc2c(CN)c[nH]c2c1 + hydrogen atom, [H] | 4.272 |
| C-C | methyl radical, [CH3] + NCc1c[nH]c2cc(O[C]=O)ccc12 | 4.008 |
| N-H | CC(=O)Oc1ccc2c(c1)[N]C=C2CN + hydrogen atom, [H] | 3.916 |
| C-H | CC(=O)Oc1ccc2c([CH]N)c[nH]c2c1 + hydrogen atom, [H] | 3.628 |
| C-N | [CH2]c1c[nH]c2cc(OC(C)=O)ccc12 + amino radical, [NH2] | 3.156 |
| C-O | acetyl radical, C[C]=O + NCc1c[nH]c2cc([O])ccc12 | 3.100 |

## CC(=O)Oc1ccc2c(CO)c[nH]c2c1

| bond | radicals formed | bond dissociation enthalpy (eV) |
| --- | --- | --- |
| C-H | CC(=O)Oc1ccc2c(CO)[c][nH]c2c1 + hydrogen atom, [H] | 5.173 |
| C-H | CC(=O)Oc1[c]cc2c(CO)c[nH]c2c1 + hydrogen atom, [H] | 4.984 |
| C-H | CC(=O)Oc1c[c]c2c(CO)c[nH]c2c1 + hydrogen atom, [H] | 4.947 |
| C-H | CC(=O)Oc1[c]c2[nH]cc(CO)c2cc1 + hydrogen atom, [H] | 4.936 |
| C-C | CC(=O)Oc1ccc2[c]c[nH]c2c1 + [CH2]O | 4.650 |
| O-H | CC(=O)Oc1ccc2c(C[O])c[nH]c2c1 + hydrogen atom, [H] | 4.592 |
| C-O | CC([O])=O + OCc1c[nH]c2c[c]ccc12 | 4.335 |
| C-H | [CH2]C(=O)Oc1ccc2c(CO)c[nH]c2c1 + hydrogen atom, [H] | 4.268 |
| C-C | methyl radical, [CH3] + O=[C]Oc1ccc2c(CO)c[nH]c2c1 | 4.049 |
| N-H | CC(=O)Oc1ccc2c(c1)[N]C=C2CO + hydrogen atom, [H] | 3.967 |
| C-H | CC(=O)Oc1ccc2c([CH]O)c[nH]c2c1 + hydrogen atom, [H] | 3.696 |
| C-O | [CH2]c1c[nH]c2cc(OC(C)=O)ccc12 + hydroxyl radical, [OH] | 3.537 |
| C-O | acetyl radical, C[C]=O + [O]c1ccc2c(CO)c[nH]c2c1 | 3.129 |

## CC(=O)Oc1ccc2c(F)c[nH]c2c1

| bond | radicals formed | bond dissociation enthalpy (eV) |
| --- | --- | --- |
| C-F | CC(=O)Oc1ccc2[c]c[nH]c2c1 + fluorine atom, [F] | 5.528 |
| C-H | CC(=O)Oc1ccc2c(F)[c][nH]c2c1 + hydrogen atom, [H] | 5.241 |
| C-H | CC(=O)Oc1[c]cc2c(F)c[nH]c2c1 + hydrogen atom, [H] | 4.983 |
| C-H | CC(=O)Oc1c[c]c2c(F)c[nH]c2c1 + hydrogen atom, [H] | 4.958 |
| C-H | CC(=O)Oc1[c]c2[nH]cc(F)c2cc1 + hydrogen atom, [H] | 4.942 |
| C-O | CC([O])=O + Fc1c[nH]c2c[c]ccc12 | 4.333 |
| C-H | [CH2]C(=O)Oc1ccc2c(F)c[nH]c2c1 + hydrogen atom, [H] | 4.268 |
| C-C | methyl radical, [CH3] + O=[C]Oc1ccc2c(F)c[nH]c2c1 | 4.032 |
| N-H | CC(=O)Oc1ccc2c(c1)[N]C=C2F + hydrogen atom, [H] | 3.808 |
| C-O | acetyl radical, C[C]=O + [O]c1ccc2c(F)c[nH]c2c1 | 3.110 |

## CC(=O)Oc1ccc2c(N(C)C)c[nH]c2c1

| bond | radicals formed | bond dissociation enthalpy (eV) |
| --- | --- | --- |
| C-H | CC(=O)Oc1[c]cc2c(N(C)C)c[nH]c2c1 + hydrogen atom, [H] | 4.979 |
| C-H | CC(=O)Oc1[c]c2[nH]cc(N(C)C)c2cc1 + hydrogen atom, [H] | 4.936 |
| C-H | CC(=O)Oc1c[c]c2c(N(C)C)c[nH]c2c1 + hydrogen atom, [H] | 4.888 |
| C-H | CC(=O)Oc1ccc2c(N(C)C)[c][nH]c2c1 + hydrogen atom, [H] | 4.762 |
| C-O | CC([O])=O + CN(C)c1c[nH]c2c[c]ccc12 | 4.334 |
| C-N | CC(=O)Oc1ccc2[c]c[nH]c2c1 + C[N]C | 4.322 |
| C-H | [CH2]C(=O)Oc1ccc2c(N(C)C)c[nH]c2c1 + hydrogen atom, [H] | 4.268 |
| C-C | methyl radical, [CH3] + CN(C)c1c[nH]c2cc(O[C]=O)ccc12 | 4.010 |
| C-H | [CH2]N(C)c1c[nH]c2cc(OC(C)=O)ccc12 + hydrogen atom, [H] | 3.989 |
| N-H | CC(=O)Oc1ccc2c(c1)[N]C=C2N(C)C + hydrogen atom, [H] | 3.476 |
| C-O | acetyl radical, C[C]=O + CN(C)c1c[nH]c2cc([O])ccc12 | 3.084 |
| C-N | C[N]c1c[nH]c2cc(OC(C)=O)ccc12 + methyl radical, [CH3] | 2.798 |

## CC(=O)Oc1ccc2c(N)c[nH]c2c1

| bond | radicals formed | bond dissociation enthalpy (eV) |
| --- | --- | --- |
| C-H | CC(=O)Oc1[c]cc2c(N)c[nH]c2c1 + hydrogen atom, [H] | 4.989 |
| C-H | CC(=O)Oc1[c]c2[nH]cc(N)c2cc1 + hydrogen atom, [H] | 4.940 |
| C-H | CC(=O)Oc1c[c]c2c(N)c[nH]c2c1 + hydrogen atom, [H] | 4.910 |
| C-H | CC(=O)Oc1ccc2c(N)[c][nH]c2c1 + hydrogen atom, [H] | 4.795 |
| C-N | CC(=O)Oc1ccc2[c]c[nH]c2c1 + amino radical, [NH2] | 4.622 |
| C-O | CC([O])=O + Nc1c[nH]c2c[c]ccc12 | 4.333 |
| C-H | [CH2]C(=O)Oc1ccc2c(N)c[nH]c2c1 + hydrogen atom, [H] | 4.269 |
| C-C | methyl radical, [CH3] + Nc1c[nH]c2cc(O[C]=O)ccc12 | 4.013 |
| N-H | CC(=O)Oc1ccc2c([NH])c[nH]c2c1 + hydrogen atom, [H] | 3.605 |
| N-H | CC(=O)Oc1ccc2c(c1)[N]C=C2N + hydrogen atom, [H] | 3.479 |
| C-O | acetyl radical, C[C]=O + Nc1c[nH]c2cc([O])ccc12 | 3.050 |